# Calculated deprotonation enthalpies (gas phase, 298.15 K, from a machine-learned potential, ±0.6 kcal/mol)

## CN(Cc1ccccc1)C(=O)C[N+](=O)[O-]

ion formed: atom; deprotonation enthalpy (kcal/mol)
CN(Cc1ccccc1)C(=O)[CH-][N+](=O)[O-]: C; 337.8

## COC(=O)C(O)C(=O)Cc1ccc(N)cc1

COC(=O)[C-](O)C(=O)Cc1ccc(N)cc1: C; 339.4
COC(=O)C(O)C(=O)[CH-]c1ccc(N)cc1: C; 340.5
COC(=O)C(O)C(=O)Cc1ccc([NH-])cc1: N; 356.9
COC(=O)C([O-])C(=O)Cc1ccc(N)cc1: O; 357.4

## O=C(O)Cn1cccc1

O=C([O-])Cn1cccc1: O; 335.0
O=C(O)[CH-]n1cccc1: C; 355.7

## COC1CCN(Cl)C(=O)C1

COC1[CH-]C(=O)N(Cl)CC1: C; 358.8

## C#Cc1nc(CCC)ncc1CC

[C-]#Cc1nc(CCC)ncc1CC: C; 360.7

## CSc1cc(C(C)=O)cc(C=O)n1

[CH2-]C(=O)c1cc(C=O)nc(SC)c1: C; 349.6

## OC1CCCC(Cc2ccccc2)O1

[O-]C1CCCC(Cc2ccccc2)O1: O; 362.1

## NC(=O)C1CC(=O)OC1=O

NC(=O)[C-]1CC(=O)OC1=O: C; 326.6
[NH-]C(=O)C1CC(=O)OC1=O: N; 344.2
NC(=O)C1[CH-]C(=O)OC1=O: C; 344.4

## C=CN1CCC(O)CC1

C=CN1CCC([O-])CC1: O; 368.8

## CC(=O)NC#Cn1cnnn1

CC(=O)[N-]C#Cn1cnnn1: N; 325.2
[CH2-]C(=O)NC#Cn1cnnn1: C; 350.9

## NC(=O)c1cccc(NC(=O)CC(F)(F)F)c1

NC(=O)c1cccc([N-]C(=O)CC(F)(F)F)c1: N; 333.1
NC(=O)c1cccc(NC(=O)[CH-]C(F)(F)F)c1: C; 342.5
[NH-]C(=O)c1cccc(NC(=O)CC(F)(F)F)c1: N; 349.1